# Computed bond dissociation enthalpy by substituent (isolated molecules, 298.15 K, ±2 kJ/mol)

| substituent | molecule | product | bond dissociation enthalpy (kJ/mol) |
| --- | --- | --- | --- |
| mercapto | CN(C)C(O)C(=O)OCS | CN(C)[CH]O + O=[C]OCS | 358 |
| methylthio | CSCOC(=O)C(O)N(C)C | CSCO[C]=O + CN(C)[CH]O | 363 |
| hydroxymethyl | CN(C)C(O)C(=O)OCCO | CN(C)[CH]O + O=[C]OCCO | 365 |
| isopropyl | CC(C)COC(=O)C(O)N(C)C | CC(C)CO[C]=O + CN(C)[CH]O | 365 |
| tert-butyl | CN(C)C(O)C(=O)OCC(C)(C)C | CN(C)[CH]O + CC(C)(C)CO[C]=O | 367 |
| ethynyl | C#CCOC(=O)C(O)N(C)C | C#CCO[C]=O + CN(C)[CH]O | 367 |
| chloro | CN(C)C(O)C(=O)OCCl | CN(C)[CH]O + O=[C]OCCl | 368 |
| bromo | CN(C)C(O)C(=O)OCBr | CN(C)[CH]O + O=[C]OCBr | 369 |
| trifluoromethyl | CN(C)C(O)C(=O)OCC(F)(F)F | CN(C)[CH]O + O=[C]OCC(F)(F)F | 370 |
| acetyl | CC(=O)COC(=O)C(O)N(C)C | CC(=O)CO[C]=O + CN(C)[CH]O | 370 |
| carboxy | CN(C)C(O)C(=O)OCC(=O)O | CN(C)[CH]O + O=[C]OCC(=O)O | 372 |
| formyl | CN(C)C(O)C(=O)OCC=O | CN(C)[CH]O + O=[C]OCC=O | 373 |